## Deprotonation enthalpies (calculated, isolated molecules, 298.15 K, machine-learned potential, ±2 kJ/mol)

### OCc1cc(F)n[nH]1

| ion formed | atom | deprotonation enthalpy (kJ/mol) |
| --- | --- | --- |
| OCc1cc(F)n[n-]1 | N | 1424 |
| [O-]Cc1cc(F)n[nH]1 | O | 1486 |

### C#CCCC(Br)c1ccccc1

| ion formed | atom | deprotonation enthalpy (kJ/mol) |
| --- | --- | --- |
| [C-]#CCCC(Br)c1ccccc1 | C | 1554 |

### CC(=O)Oc1cccc(NC(=O)CN(C)C)c1

| ion formed | atom | deprotonation enthalpy (kJ/mol) |
| --- | --- | --- |
| CC(=O)Oc1cccc([N-]C(=O)CN(C)C)c1 | N | 1445 |
| [CH2-]C(=O)Oc1cccc(NC(=O)CN(C)C)c1 | C | 1504 |
| CC(=O)Oc1cccc(NC(=O)[CH-]N(C)C)c1 | C | 1523 |